Heats of reaction (computed, isolated molecules, 298.15 K, from a machine-learned potential, ±0.5 kcal/mol)

reaction: type; reaction enthalpy (kcal/mol); ΔG (kcal/mol)
NC=CC(=O)CCF + BrBr (bromine) ⇌ NC(Br)C(Br)C(=O)CCF: addition of bromine to the C=C bond; -16.0; -4.5
NC(CCO)C(=O)O + CN (methylamine) ⇌ CNC(=O)C(N)CCO + O (water): condensation of the acid with methylamine; -8.4; -7.3
O=[N+]([O-])C1CCCCS1 + ClCl (chlorine) ⇌ O=[N+]([O-])C1CCCC(Cl)S1 + Cl (hydrogen chloride): chlorination of a saturated carbon; -26.6; -26.1
N#CCNCS + ClCl (chlorine) ⇌ N#CCNC(S)Cl + Cl (hydrogen chloride): chlorination of a saturated carbon; -29.9; -29.4
CC#CC(C)C(=O)O + [H][H] (hydrogen) ⇌ CC=CC(C)C(=O)O: hydrogenation of the C#C bond to C=C; -40.2; -30.6
O=[N+]([O-])CC=NCBr + [H][H] (hydrogen) ⇌ O=[N+]([O-])CCNCBr: hydrogenation of the C=N bond; -30.6; -21.2
C#CCC(C)S + ClCl (chlorine) ⇌ C#CCC(C)(S)Cl + Cl (hydrogen chloride): chlorination of a saturated carbon; -29.0; -28.1
COC=S + ClCl (chlorine) ⇌ S=COCCl + Cl (hydrogen chloride): chlorination of a saturated carbon; -26.8; -26.3